Conformers (computed, gas phase, atoms numbered as in the SMILES, hydrogens last, from a machine-learned potential, ±0.4 kJ/mol)

NCC/C(O)=C/Cc1ccccc1:

| conformer | shape | energy above the lowest (kJ/mol) |
| --- | --- | --- |
| 1 | H14-N1-C2-C3 -168°; N1-C2-C3-C4 68°; C2-C3-C4-O5 -54°; C3-C4-O5-H20 18°; C4-C6-C7-C8 -101°; hydrogen bond O5-H···N1 1.87 Å | 0.00 |
| 2 | H14-N1-C2-C3 -74°; N1-C2-C3-C4 -69°; C2-C3-C4-O5 51°; C3-C4-O5-H20 -13°; C4-C6-C7-C8 -105°; hydrogen bond O5-H···N1 1.87 Å | 0.29 |
| 3 | H14-N1-C2-C3 -180°; N1-C2-C3-C4 -63°; C2-C3-C4-O5 -62°; C3-C4-O5-H20 166°; C4-C6-C7-C8 56° | 12.73 |
| 4 | H14-N1-C2-C3 -59°; N1-C2-C3-C4 67°; C2-C3-C4-O5 66°; C3-C4-O5-H20 171°; C4-C6-C7-C8 46° | 14.58 |

N#CCC(=N)c1ccncc1:

| conformer | shape | energy above the lowest (kJ/mol) |
| --- | --- | --- |
| 1 | C2-C3-C4-N5 -128°; C3-C4-C6-C7 26° | 0.00 |
| 2 | C2-C3-C4-N5 106°; C3-C4-C6-C7 34° | 1.11 |

CCC[C@H](CN)CCl:

| conformer | shape | energy above the lowest (kJ/mol) |
| --- | --- | --- |
| 1 | C1-C2-C3-C4 -60°; C2-C3-C4-C5 -55°; C3-C4-C5-N6 -58°; C4-C5-N6-H19 -163°; C3-C4-C7-Cl8 -169° | 0.00 |
| 2 | C1-C2-C3-C4 174°; C2-C3-C4-C5 -178°; C3-C4-C5-N6 178°; C4-C5-N6-H19 68°; C3-C4-C7-Cl8 62° | 0.15 |
| 3 | C1-C2-C3-C4 -179°; C2-C3-C4-C5 -75°; C3-C4-C5-N6 171°; C4-C5-N6-H19 166°; C3-C4-C7-Cl8 59° | 0.56 |
| 4 | C1-C2-C3-C4 -56°; C2-C3-C4-C5 -62°; C3-C4-C5-N6 174°; C4-C5-N6-H19 175°; C3-C4-C7-Cl8 -68° | 3.51 |
| 5 | C1-C2-C3-C4 59°; C2-C3-C4-C5 -180°; C3-C4-C5-N6 65°; C4-C5-N6-H19 73°; C3-C4-C7-Cl8 61° | 3.60 |

C[C@H]1CCC(=O)[C@H](S(C)(=O)=O)C1:

| conformer | shape | energy above the lowest (kJ/mol) |
| --- | --- | --- |
| 1 | C5-C7-S8-C9 70° | 0.00 |
| 2 | C5-C7-S8-C9 160° | 14.45 |
| 3 | C5-C7-S8-C9 71° | 14.80 |
| 4 | C5-C7-S8-C9 57° | 15.13 |
| 5 | C5-C7-S8-C9 -58° | 16.57 |

C[C@H]1CCC(=O)[C@@H](S(C)(=O)=O)C1:

| conformer | shape | energy above the lowest (kJ/mol) |
| --- | --- | --- |
| 1 | C5-C7-S8-C9 -56° | 0.00 |
| 2 | C5-C7-S8-C9 57° | 1.38 |
| 3 | C5-C7-S8-C9 -67° | 1.56 |
| 4 | C5-C7-S8-C9 -65° | 4.37 |
| 5 | C5-C7-S8-C9 -175° | 17.75 |

S=C(C[C@H]1CO1)[C@@H]1CO1:

| conformer | shape | energy above the lowest (kJ/mol) |
| --- | --- | --- |
| 1 | S1-C2-C3-C4 -96°; C2-C3-C4-C5 89°; S1-C2-C7-C8 -129° | 0.00 |
| 2 | S1-C2-C3-C4 124°; C2-C3-C4-C5 -126°; S1-C2-C7-C8 -118° | 4.78 |
| 3 | S1-C2-C3-C4 94°; C2-C3-C4-C5 103°; S1-C2-C7-C8 -116° | 5.02 |
| 4 | S1-C2-C3-C4 -35°; C2-C3-C4-C5 -147°; S1-C2-C7-C8 -137° | 5.34 |
| 5 | S1-C2-C3-C4 -97°; C2-C3-C4-C5 -142°; S1-C2-C7-C8 -38° | 11.45 |